Computed positions (Å) and forces (kJ/mol/Å, ±0.9), a distorted molecule. Atoms in the order of the SMILES, hydrogens last

**C#Cc1cccnc1C#C**

Energy above the relaxed shape: 179.9 kJ/mol

Positions:
C1 0.550 -2.595 -1.495
C2 0.389 -1.492 -1.034
C3 0.137 -0.405 -0.356
C4 0.554 0.945 -1.254
C5 0.364 2.202 -0.708
C6 -0.169 2.295 0.573
N7 -0.510 1.241 1.311
C8 -0.326 0.024 0.783
C9 -0.702 -1.097 1.591
C10 -1.012 -2.055 2.254
H11 0.688 -3.570 -1.893
H12 0.965 0.817 -2.245
H13 0.622 3.095 -1.258
H14 -0.330 3.262 1.033
H15 -1.289 -2.893 2.846

Forces:
C1 12.4 -44.7 -32.9
C2 28.9 -458.9 -101.5
C3 250.5 937.6 -530.4
C4 -94.2 -182.9 213.3
C5 37.3 -125.3 -99.4
C6 -49.8 -63.9 117.3
N7 26.7 155.7 -52.3
C8 -166.6 -188.1 381.1
C9 -51.6 -11.3 123.1
C10 -0.4 -4.8 0.8
H11 4.9 7.4 -10.9
H12 -0.6 -21.0 -0.4
H13 2.4 0.6 -5.9
H14 -1.4 -0.7 2.0
H15 1.7 0.3 -3.9